Bond dissociation enthalpies of C#CCC(N)C#N, calculated (gas phase, 298.15 K, from a machine-learned potential, ±0.4 kcal/mol):

| bond | radicals formed | bond dissociation enthalpy (kcal/mol) |
| --- | --- | --- |
| C-H | [C]#CCC(N)C#N + hydrogen atom, [H] | 133.7 |
| C-C | [C]#C + [CH2]C(N)C#N | 126.0 |
| C-C | C#CC[CH]N + [C]#N | 111.4 |
| N-H | C#CCC([NH])C#N + hydrogen atom, [H] | 103.3 |
| C-H | C#C[CH]C(N)C#N + hydrogen atom, [H] | 91.9 |
| C-H | C#CC[C](N)C#N + hydrogen atom, [H] | 83.1 |
| C-N | C#CC[CH]C#N + amino radical, [NH2] | 79.5 |
| C-C | C#C[CH2] + N#C[CH]N | 62.7 |